## Conformers of CC(=O)N[C@@](N)(C#N)Cc1ccccc1, calculated (isolated molecules, atoms numbered as in the SMILES, hydrogens last, ±0.4 kJ/mol)

| conformer | shape | energy above the lowest (kJ/mol) |
| --- | --- | --- |
| 1 | C1-C2-N4-C5 174°; C2-N4-C5-N6 60°; N4-C5-N6-H20 -59°; N4-C5-C9-C10 -47°; C5-C9-C10-C11 -82°; hydrogen bond N6-H···O3 2.27 Å | 0.00 |
| 2 | C1-C2-N4-C5 -170°; C2-N4-C5-N6 -61°; N4-C5-N6-H20 -180°; N4-C5-C9-C10 -52°; C5-C9-C10-C11 99°; hydrogen bond N6-H···O3 2.16 Å | 1.28 |
| 3 | C1-C2-N4-C5 177°; C2-N4-C5-N6 -55°; N4-C5-N6-H20 -58°; N4-C5-C9-C10 61°; C5-C9-C10-C11 -96°; hydrogen bond N6-H···O3 2.27 Å | 4.98 |
| 4 | C1-C2-N4-C5 -168°; C2-N4-C5-N6 179°; N4-C5-N6-H20 -177°; N4-C5-C9-C10 44°; C5-C9-C10-C11 -100° | 8.49 |
| 5 | C1-C2-N4-C5 172°; C2-N4-C5-N6 -177°; N4-C5-N6-H20 158°; N4-C5-C9-C10 60°; C5-C9-C10-C11 -87° | 8.52 |